Computed acidities (isolated molecules, 298.15 K, ±0.4 kcal/mol):

CC(=O)NCC#CCF:

ion formed          atom  deprotonation enthalpy (kcal/mol)
CC(=O)[N-]CC#CCF    N     352.2
[CH2-]C(=O)NCC#CCF  C     370.8

CCC(Cl)S(C)=O:

ion formed          atom  deprotonation enthalpy (kcal/mol)
CC[C-](Cl)S(C)=O    C     366.5
[CH2-]S(=O)C(Cl)CC  C     369.5

C=CC(C=O)CC:

ion formed      atom  deprotonation enthalpy (kcal/mol)
C=C[C-](C=O)CC  C     349.2